Computed enthalpies of homolysis of C=Cc1ccc(CO)s1 (isolated molecules, 298.15 K, machine-learned potential, ±2 kJ/mol)

bond: radicals formed; enthalpy of homolysis (kJ/mol)
C-C: vinyl radical, [CH]=C + OCc1cc[c]s1; 510
C-H: C=Cc1[c]cc(CO)s1 + hydrogen atom, [H]; 484
C-H: C=Cc1c[c]c(CO)s1 + hydrogen atom, [H]; 483
C-H: [CH]=Cc1ccc(CO)s1 + hydrogen atom, [H]; 468
O-H: C=Cc1ccc(C[O])s1 + hydrogen atom, [H]; 444
C-C: C=Cc1cc[c]s1 + [CH2]O; 436
C-H: C=[C]c1ccc(CO)s1 + hydrogen atom, [H]; 426
C-H: C=Cc1ccc([CH]O)s1 + hydrogen atom, [H]; 337
C-O: [CH2]c1ccc(C=C)s1 + hydroxyl radical, [OH]; 319